**Calculated bond strengths (isolated molecules, 298.15 K, ±0.4 kcal/mol)**

CN(C)COC=O:

bond: radicals formed, bond dissociation enthalpy (kcal/mol)
- C-N: [CH3] (methyl radical) + C[N]COC=O, 81.6
- C-N: C[N]C + [CH2]OC=O, 83.6
- C-O: [CH2]N(C)C + [O]C=O, 87.7
- C-O: CN(C)C[O] + [CH]=O (formyl radical), 99.5
- C-H: [CH2]N(C)COC=O + [H] (hydrogen atom), 94.0
- C-H: CN(C)[CH]OC=O + [H] (hydrogen atom), 98.5
- C-H: CN(C)CO[C]=O + [H] (hydrogen atom), 96.9

COC(=O)COC=O:

- C-O: [CH3] (methyl radical) + [O]C(=O)COC=O, 90.0
- C-O: C[O] (methoxy radical) + O=[C]COC=O, 100.5
- C-C: CO[C]=O + [CH2]OC=O, 90.6
- C-O: [CH2]C(=O)OC + [O]C=O, 85.1
- C-O: COC(=O)C[O] + [CH]=O (formyl radical), 101.3
- C-H: [CH2]OC(=O)COC=O + [H] (hydrogen atom), 100.0
- C-H: COC(=O)[CH]OC=O + [H] (hydrogen atom), 93.7
- C-H: COC(=O)CO[C]=O + [H] (hydrogen atom), 100.3

COCCOC=O:

- C-O: [CH3] (methyl radical) + [O]CCOC=O, 84.2
- C-O: C[O] (methoxy radical) + [CH2]COC=O, 85.7
- C-C: [CH2]OC + [CH2]OC=O, 85.8
- C-O: [CH2]COC + [O]C=O, 91.6
- C-O: COCC[O] + [CH]=O (formyl radical), 99.5
- C-H: [CH2]OCCOC=O + [H] (hydrogen atom), 96.4
- C-H: CO[CH]COC=O + [H] (hydrogen atom), 94.3
- C-H: COC[CH]OC=O + [H] (hydrogen atom), 98.8
- C-H: COCCO[C]=O + [H] (hydrogen atom), 98.7

COCOC=O:

- C-O: [CH3] (methyl radical) + [O]COC=O, 82.6
- C-O: C[O] (methoxy radical) + [CH2]OC=O, 88.5
- C-O: [CH2]OC + [O]C=O, 91.5
- C-O: COC[O] + [CH]=O (formyl radical), 96.0
- C-H: [CH2]OCOC=O + [H] (hydrogen atom), 98.3
- C-H: CO[CH]OC=O + [H] (hydrogen atom), 97.8
- C-H: COCO[C]=O + [H] (hydrogen atom), 97.4

CP(C)COC=O:

- C-P: [CH3] (methyl radical) + C[P]COC=O, 75.6
- C-P: C[P]C + [CH2]OC=O, 71.0
- C-O: [CH2]P(C)C + [O]C=O, 84.7
- C-O: CP(C)C[O] + [CH]=O (formyl radical), 91.9
- C-H: [CH2]P(C)COC=O + [H] (hydrogen atom), 98.4
- C-H: CP(C)[CH]OC=O + [H] (hydrogen atom), 95.1
- C-H: CP(C)CO[C]=O + [H] (hydrogen atom), 98.2

CS(=O)(=O)COC=O:

- C-S: [CH3] (methyl radical) + O=COC[S](=O)=O, 71.9
- C-S: C[S](=O)=O + [CH2]OC=O, 66.1
- C-O: [CH2]S(C)(=O)=O + [O]C=O, 89.0
- C-O: CS(=O)(=O)C[O] + [CH]=O (formyl radical), 98.6
- C-H: [CH2]S(=O)(=O)COC=O + [H] (hydrogen atom), 104.3
- C-H: CS(=O)(=O)[CH]OC=O + [H] (hydrogen atom), 99.3
- C-H: CS(=O)(=O)CO[C]=O + [H] (hydrogen atom), 99.7